Dissociation curves of COCO and fluoroform, FC(F)F, O···C, calculated (gas phase, molecules kept rigid in the shapes that they have in contact, zero with the same shapes far apart, machine-learned potential, ±0.4 kJ/mol)

distance (Å)	energy (kJ/mol)
2.75	-6
2.95	-19
3.15	-21
3.35	-20
3.55	-17
3.85	-13
4.15	-9
4.65	-5
5.15	-3
6.15	-1
7.15	0
9.15	0